# Bonds broken and formed (computed, gas phase, 298.15 K, bond dissociation enthalpies in kcal/mol, ±0.5 kcal/mol)

OCC1CN(C(F)(F)F)CCO1 + hydrogen, [H][H] → CC1CN(C(F)(F)F)CCO1 + water, O; broken C-O in OCC1CN(C(F)(F)F)CCO1 95.8, H-H in hydrogen, [H][H] 104.1; formed C-H in CC1CN(C(F)(F)F)CCO1 103.1, O-H in water, O 118.6; ΔH 199.9 - 221.7 = -21.8 kcal/mol

OCC1CN(Cl)CCO1 + hydrogen peroxide, OO → OCO + OC1CN(Cl)CCO1; broken C-C in OCC1CN(Cl)CCO1 87.1, O-O in hydrogen peroxide, OO 50.1; formed C-O in OCO 98.7, C-O in OC1CN(Cl)CCO1 99.4; ΔH 137.2 - 198.1 = -60.9 kcal/mol

OCN1CCOC(c2ccccc2)C1 + chlorine, ClCl → OCN1CCOC(c2ccccc2Cl)C1 + hydrogen chloride, Cl; broken C-H in OCN1CCOC(c2ccccc2)C1 113.4, Cl-Cl in chlorine, ClCl 57.8; formed C-Cl in OCN1CCOC(c2ccccc2Cl)C1 97.9, H-Cl in hydrogen chloride, Cl 103.0; ΔH 171.2 - 200.9 = -29.7 kcal/mol

OCN1CCOCC1 + chlorine, ClCl → OCN1CCOCC1Cl + hydrogen chloride, Cl; broken C-H in OCN1CCOCC1 93.5, Cl-Cl in chlorine, ClCl 57.8; formed C-Cl in OCN1CCOCC1Cl 83.6, H-Cl in hydrogen chloride, Cl 103.0; ΔH 151.3 - 186.6 = -35.3 kcal/mol